Computed geometry (isolated molecules, Å, at the energy minimum):

19
C8H10S
H -2.16 -1.51 -0.38
C 0.88 -2.25 1.43
H 2.31 1.72 -0.47
C 1.96 0.69 -0.47
C -0.28 1.84 -0.48
C -1.65 -0.56 -0.41
H -0.07 -2.23 1.96
C -1.67 1.83 -0.48
H -2.21 2.77 -0.52
C 0.46 0.65 -0.45
H 1.52 -1.44 1.79
S 0.60 -2.12 -0.35
H 1.37 -3.20 1.60
C -2.36 0.63 -0.45
H 0.26 2.78 -0.52
H 2.39 0.18 0.39
H 2.35 0.19 -1.35
H -3.44 0.62 -0.45
C -0.25 -0.56 -0.40
SMILES: CSc1ccccc1C